Computed tautomers (isolated molecules, 298.15 K, from a machine-learned potential, ±1.5 kJ/mol)

tautomer A: tautomer B | ΔH (A to B) (kJ/mol) | ΔG (A to B) (kJ/mol)
- CC(O)=C1C=CC1: CC(=O)C1=CCC1 | -51 | -55
- C=C(O)C1C=CC1: CC(=O)C1=CCC1 | -61 | -67
- CC(=O)C1C=CC1: CC(=O)C1=CCC1 | -15 | -17
- C=C(O)C1=CCC1: CC(=O)C1=CCC1 | -43 | -47
- CC(O)=C1C=C(F)C1: CC(=O)C1C=C(F)C1 | -44 | -45
- C=C(O)C1C=C(F)C1: CC(=O)C1C=C(F)C1 | -44 | -47
- C=C(O)NC1C=CC1: CC(=O)NC1C=CC1 | -99 | -103
- CC(O)=NC1C=CC1: CC(=O)NC1C=CC1 | -55 | -56
- CC(C)C1CC(=N)C1: CC(C)C1C=C(N)C1 | 22 | 22